# Conformers (calculated, isolated molecules, atoms numbered as in the SMILES, hydrogens last, ±0.4 kJ/mol)

## Nc1occ2c(CO)nccc12

conformer  shape                                                                                  relative energy (kJ/mol)
1          H13-N1-C2-O3 30°; C5-C6-C7-O8 -180°; C6-C7-O8-H18 -1°; hydrogen bond O8-H···N9 1.99 Å  0.00
2          H13-N1-C2-O3 31°; C5-C6-C7-O8 37°; C6-C7-O8-H18 -178°                                  16.58

## Nc1occc1C(=O)[C@@H]1CCC[C@@H](F)N1

conformer  shape                                                                                                                           relative energy (kJ/mol)
1          H16-N1-C2-O3 -169°; C5-C6-C7-O8 177°; C6-C7-C9-C10 -78°; C7 on C9 equatorial; F14 on C13 axial; hydrogen bond N1-H···O8 2.10 Å  0.00
2          H16-N1-C2-O3 -154°; C5-C6-C7-O8 2°; C6-C7-C9-C10 71°; C7 on C9 equatorial; F14 on C13 axial; hydrogen bond N1-H···N15 1.99 Å    0.20
3          H16-N1-C2-O3 148°; C5-C6-C7-O8 -5°; C6-C7-C9-C10 -165°; C7 on C9 equatorial; F14 on C13 axial; hydrogen bond N1-H···N15 2.09 Å  8.23
4          H16-N1-C2-O3 25°; C5-C6-C7-O8 -178°; C6-C7-C9-C10 -173°; C7 on C9 equatorial; F14 on C13 axial; hydrogen bond N1-H···O8 2.10 Å  8.72
5          H16-N1-C2-O3 -24°; C5-C6-C7-O8 179°; C6-C7-C9-C10 -172°; C7 on C9 equatorial; F14 on C13 axial; hydrogen bond N1-H···O8 2.10 Å  9.27